**Vibrations (calculated, isolated molecules, harmonic)**

C=C(Br)CO/C=C\c1ccc([N+](=O)[O-])cc1, C11H10BrNO3:

Frequencies (harmonic, cm-1): 12, 26, 39, 58, 67, 98, 121, 174, 238, 254, 293, 315, 336, 363, 397, 419, 420, 446, 529, 557, 616, 638, 686, 701, 706, 754, 767, 786, 815, 850, 871, 881, 921, 936, 938, 986, 995, 1002, 1034, 1070, 1122, 1129, 1135, 1172, 1206, 1227, 1268, 1324, 1340, 1349, 1384, 1399, 1427, 1436, 1456, 1498, 1535, 1578, 1644, 1646, 1688, 1703, 3034, 3111, 3160, 3162, 3187, 3192, 3229, 3236, 3246, 3264
Zero-point energy: 506.0 kJ/mol
Entropy at 298.15 K (vibrations below 60 cm^-1 counted as 60): 527.2 J/(mol K)
Rotational constants (GHz): 1.268, 0.112, 0.107

CCO/C=C\c1nc(C(=O)O)nc(C(C)(C)C)n1, C12H17N3O3:

Frequencies (harmonic, cm-1): 20, 28, 45, 56, 64, 96, 113, 133, 143, 148, 174, 222, 244, 258, 268, 275, 280, 304, 312, 358, 377, 409, 412, 427, 464, 555, 563, 578, 593, 699, 736, 772, 776, 798, 816, 820, 825, 872, 914, 934, 955, 962, 967, 971, 982, 1006, 1053, 1054, 1068, 1143, 1152, 1181, 1186, 1196, 1245, 1247, 1272, 1302, 1311, 1353, 1380, 1394, 1396, 1400, 1411, 1431, 1433, 1448, 1483, 1490, 1494, 1496, 1504, 1506, 1509, 1510, 1528, 1533, 1570, 1608, 1695, 1857, 3031, 3032, 3034, 3042, 3054, 3079, 3107, 3109, 3119, 3129, 3131, 3136, 3137, 3141, 3146, 3228, 3569
Zero-point energy: 752.4 kJ/mol
Entropy at 298.15 K (vibrations below 60 cm^-1 counted as 60): 585.9 J/(mol K)
Rotational constants (GHz): 0.662, 0.246, 0.187

CC(=O)N[C@H](O)[C@@H](O)Cc1ccco1, C9H13NO4:

Frequencies (harmonic, cm-1): 21, 39, 62, 68, 80, 100, 138, 200, 232, 287, 314, 337, 373, 390, 466, 508, 532, 565, 611, 632, 658, 666, 744, 764, 781, 786, 813, 824, 879, 900, 929, 953, 985, 1020, 1030, 1058, 1064, 1086, 1110, 1112, 1140, 1174, 1194, 1245, 1275, 1287, 1293, 1305, 1364, 1376, 1405, 1416, 1430, 1450, 1468, 1479, 1481, 1498, 1549, 1573, 1641, 1733, 3040, 3058, 3066, 3106, 3123, 3136, 3165, 3255, 3267, 3291, 3571, 3639, 3699
Zero-point energy: 582.0 kJ/mol
Entropy at 298.15 K (vibrations below 60 cm^-1 counted as 60): 495.7 J/(mol K)
Rotational constants (GHz): 1.266, 0.372, 0.345

CC(=O)NN1CCCO1, C5H10N2O2:

Frequencies (harmonic, cm-1): 76, 87, 108, 145, 146, 250, 370, 444, 490, 548, 568, 656, 675, 703, 801, 822, 868, 936, 949, 1014, 1040, 1059, 1067, 1076, 1164, 1224, 1238, 1262, 1280, 1323, 1337, 1354, 1390, 1412, 1471, 1477, 1486, 1499, 1509, 1526, 1785, 3016, 3044, 3064, 3088, 3126, 3135, 3141, 3147, 3178, 3484
Zero-point energy: 419.0 kJ/mol
Entropy at 298.15 K (vibrations below 60 cm^-1 counted as 60): 392.7 J/(mol K)
Rotational constants (GHz): 3.976, 0.959, 0.900

C/C=C(/C)C(N)=O, C5H9NO:

Frequencies (harmonic, cm-1): 45, 141, 173, 221, 243, 275, 279, 303, 433, 532, 586, 604, 727, 769, 858, 935, 1059, 1067, 1074, 1096, 1113, 1210, 1325, 1413, 1419, 1429, 1483, 1497, 1500, 1507, 1620, 1709, 1754, 3033, 3039, 3093, 3109, 3131, 3137, 3152, 3601, 3743
Zero-point energy: 355.5 kJ/mol
Entropy at 298.15 K (vibrations below 60 cm^-1 counted as 60): 372.0 J/(mol K)
Rotational constants (GHz): 3.205, 2.432, 1.595

CC(C)C/C=C/CC=[N+]=[N-], C8H14N2:

Frequencies (harmonic, cm-1): 25, 30, 58, 105, 119, 201, 217, 235, 254, 312, 322, 359, 413, 421, 476, 528, 536, 584, 792, 857, 883, 894, 931, 963, 978, 991, 1023, 1064, 1101, 1147, 1161, 1198, 1202, 1230, 1259, 1292, 1311, 1329, 1362, 1372, 1388, 1406, 1421, 1435, 1476, 1482, 1494, 1500, 1510, 1516, 1722, 2119, 3010, 3015, 3026, 3028, 3030, 3060, 3077, 3097, 3102, 3110, 3116, 3118, 3140, 3237
Zero-point energy: 545.3 kJ/mol
Entropy at 298.15 K (vibrations below 60 cm^-1 counted as 60): 454.5 J/(mol K)
Rotational constants (GHz): 3.684, 0.418, 0.394